Calculated bonds broken and formed (isolated molecules, 298.15 K, bond dissociation enthalpies in kcal/mol, ±0.6 kcal/mol)

N#CCNC(=O)CCC(F)(F)F + O → OCC(F)(F)F + CC(=O)NCC#N; broken C-C in N#CCNC(=O)CCC(F)(F)F 89.4, O-H in O 118.6; formed C-O in OCC(F)(F)F 95.1, C-H in CC(=O)NCC#N 98.7; ΔH 208.0 - 193.8 = 14.2 kcal/mol